## Isomers of C7H7NO4, computed (isolated molecules, 298.15 K, ±0.2 kcal/mol)

isomer: relative enthalpy (kcal/mol)
C#CCCC(=O)/C=C(/O)[N+](=O)[O-]: 9.0
C#CCCC(=O)/C=C(\O)[N+](=O)[O-]: 0.0